**Computed isomers (gas phase, 298.15 K)**

C11H17F2N3O2S (±0.3 kcal/mol):

isomer: enthalpy above the lowest of these (kcal/mol)
CN(C)[C@@H]1CC[C@H](COc2nnoc2C(F)F)CS1: 0.6
CN(C)[C@@H]1CC[C@@H](COc2nnoc2C(F)F)CS1: 0.0

C12H16F3N3O2 (±0.3 kcal/mol):

CCO[C@@H]1NCCN1/C=C\c1c[nH]cc1OC(F)(F)F: 2.9
CCO[C@@H]1NCCN1/C=C/c1c[nH]cc1OC(F)(F)F: 0.0

C10H12O3 (±0.2 kcal/mol):

O=C[C@@H](/C=C\CCO)c1ccco1: 0.8
O=C[C@@H](/C=C/CCO)c1ccco1: 0.0

C17H26N4O2 (±0.3 kcal/mol):

OCN1CN[C@@H]2[C@@H](NO)[C@@H](NC[C@@H]3Cc4ccccc43)CC[C@@H]21: 2.2
OCN1CN[C@@H]2[C@@H](NO)[C@H](NC[C@H]3Cc4ccccc43)CC[C@@H]21: 1.0
OCN1CN[C@@H]2[C@@H](NO)[C@@H](NC[C@@H]3Cc4ccccc43)CC[C@H]21: 0.9
OCN1CN[C@@H]2[C@H](NO)[C@@H](NC[C@@H]3Cc4ccccc43)CC[C@@H]21: 0.0

C7H8N4O5S2 (±0.3 kcal/mol):

COC(=O)/C(=N\O)c1nc(S)cnc1S(N)(=O)=O: 5.6
COC(=O)/C(=N/O)c1nc(S)cnc1S(N)(=O)=O: 0.0

C10H12S (±0.2 kcal/mol):

C=C(C)C/C=C\c1cccs1: 1.5
C=C(C)C/C=C/c1cccs1: 0.0

C14H17N3O3S (±0.3 kcal/mol):

N#CO[C@@H]1SCC[C@]2(NC(=O)c3ccon3)CCCC[C@@H]12: 5.7
N#CO[C@@H]1SCC[C@]2(NC(=O)c3ccon3)CCCC[C@H]12: 4.1
N#CO[C@@H]1SCC[C@@]2(NC(=O)c3ccon3)CCCC[C@@H]12: 1.4
N#CO[C@@H]1SCC[C@@]2(NC(=O)c3ccon3)CCCC[C@H]12: 0.0

C11H11ClO3 (±0.7 kcal/mol):

CO[C@@H](O)/C=C/C(=O)c1ccc(Cl)cc1: 33.2
O=C(/C=C/[C@@H](O)CCl)Oc1ccccc1: 20.4
O=C[C@@H](O)CC(=O)Cc1ccc(Cl)cc1: 18.3
CC(=O)O/C=C(\O)Cc1ccc(Cl)cc1: 13.8
COC(=O)C/C(O)=C/c1ccc(Cl)cc1: 11.7
O=C(O)CC/C(O)=C/c1ccc(Cl)cc1: 0.0